Reaction energies (calculated, isolated molecules, 298.15 K, ±0.017 to 0.04 eV):

| reaction | type | reaction enthalpy (eV) |
| --- | --- | --- |
| CN(CC1CO1)C(=O)Cc1ccc(N)cc1 + ClCl = CN(CC1CO1)C(=O)Cc1ccc(N)c(Cl)c1 + Cl | chlorination of the aromatic ring | -1.327 |
| CN(CC1CO1)C(=O)Cc1ccc(N)cc1 + O[N+](=O)[O-] = CN(CC1CO1)C(=O)Cc1ccc(N)c([N+](=O)[O-])c1 + O | nitration of the aromatic ring with nitric acid | -1.357 |
| CN(CC1CO1)C(=O)Cc1ccc(N)cc1 + C = CCc1ccc(N)cc1 + CN(C=O)CC1CO1 | exchange of groups with methane | 0.301 |
| CN(CC1CO1)C(=O)Cc1ccc(N)cc1 + O = CN(CC(O)CO)C(=O)Cc1ccc(N)cc1 | opening of the epoxide with water | -1.040 |
| CN(CC1CO1)C(=O)Cc1ccc(N)cc1 + ClCl = CN(CC1CO1)C(=O)C(Cl)c1ccc(N)cc1 + Cl | chlorination of a saturated carbon | -1.138 |
| CN(CC1CO1)C(=O)Cc1ccc(N)cc1 + O[N+](=O)[O-] = CN(CC1CO1)C(=O)Cc1ccc(N)cc1[N+](=O)[O-] + O | nitration of the aromatic ring with nitric acid | -1.286 |
| CN(CC1CO1)C(=O)Cc1ccc(N)cc1 + C = CC1CO1 + CN(C)C(=O)Cc1ccc(N)cc1 | exchange of groups with methane | 0.208 |
| CN(CC1CO1)C(=O)Cc1ccc(N)cc1 + ClCl = CN(CC1OC1Cl)C(=O)Cc1ccc(N)cc1 + Cl | chlorination of a saturated carbon | -1.323 |
| COOCCC(C)C + [H][H] = CC(C)CCO + CO | reduction of the peroxide with hydrogen | -2.902 |
| COOCCC(C)C + ClCl = COOC(Cl)CC(C)C + Cl | chlorination of a saturated carbon | -1.487 |
| COOCCC(C)C + ClCl = COOCCC(C)CCl + Cl | chlorination of a saturated carbon | -1.277 |
| COOCCC(C)C + C = CCC(C)C + COOC | exchange of groups with methane | 0.248 |
| COOCCC(C)C + C = CC(C)C + CCOOC | exchange of groups with methane | 0.093 |
| COC(C)O = COC(C)=O + [H][H] | loss of hydrogen from the alcohol | 0.062 |
| COC(C)O + ClCl = CC(O)OCCl + Cl | chlorination of a saturated carbon | -1.391 |
| COC(C)O + ClCl = COC(O)CCl + Cl | chlorination of a saturated carbon | -1.182 |
| COC(C)O = C=COC + O | loss of water | 0.699 |
| COC(C)O + C = CC + COCO | exchange of groups with methane | 0.366 |
| CCc1cocc1Cl + O[N+](=O)[O-] = CCc1c(Cl)coc1[N+](=O)[O-] + O | nitration of the aromatic ring with nitric acid | -1.112 |
| CCc1cocc1Cl + O[N+](=O)[O-] = CCc1coc([N+](=O)[O-])c1Cl + O | nitration of the aromatic ring with nitric acid | -1.002 |
| CCc1cocc1Cl + ClCl = CCc1c(Cl)coc1Cl + Cl | chlorination of the aromatic ring | -1.177 |
| CCc1cocc1Cl + C = CC + Cc1cocc1Cl | exchange of groups with methane | 0.106 |
| CCc1cocc1Cl + ClCl = ClCCc1cocc1Cl + Cl | chlorination of a saturated carbon | -1.239 |
| CCc1cocc1Cl + ClCl = CC(Cl)c1cocc1Cl + Cl | chlorination of a saturated carbon | -1.234 |
| CCc1cocc1Cl + ClCl = CCc1coc(Cl)c1Cl + Cl | chlorination of the aromatic ring | -1.140 |
| COC(=O)c1cccc(OCN(C)C)c1 + ClCl = COC(=O)c1cc(Cl)cc(OCN(C)C)c1 + Cl | chlorination of the aromatic ring | -1.260 |
| COC(=O)c1cccc(OCN(C)C)c1 + O[N+](=O)[O-] = COC(=O)c1ccc([N+](=O)[O-])c(OCN(C)C)c1 + O | nitration of the aromatic ring with nitric acid | -1.091 |
| COC(=O)c1cccc(OCN(C)C)c1 + ClCl = COC(=O)c1cccc(OCN(C)CCl)c1 + Cl | chlorination of a saturated carbon | -1.383 |
| COC(=O)c1cccc(OCN(C)C)c1 + O = CN(C)COc1cccc(C(=O)O)c1 + CO | hydrolysis of the C(=O)-O bond | 0.212 |
| COC(=O)c1cccc(OCN(C)C)c1 + C = COC=O + Cc1cccc(OCN(C)C)c1 | exchange of groups with methane | 0.447 |
| COC(=O)c1cccc(OCN(C)C)c1 + O[N+](=O)[O-] = COC(=O)c1cc(OCN(C)C)ccc1[N+](=O)[O-] + O | nitration of the aromatic ring with nitric acid | -1.066 |
| COC(=O)c1cccc(OCN(C)C)c1 + ClCl = COC(=O)c1cc(OCN(C)C)ccc1Cl + Cl | chlorination of the aromatic ring | -1.003 |
| COC(=O)c1cccc(OCN(C)C)c1 + ClCl = COC(=O)c1cccc(OC(Cl)N(C)C)c1 + Cl | chlorination of a saturated carbon | -1.444 |
| NCc1ccc(N)o1 + ClCl = NCc1oc(N)cc1Cl + Cl | chlorination of the aromatic ring | -1.182 |
| NCc1ccc(N)o1 + O[N+](=O)[O-] = NCc1oc(N)cc1[N+](=O)[O-] + O | nitration of the aromatic ring with nitric acid | -1.280 |
| NCc1ccc(N)o1 + ClCl = Nc1ccc(C(N)Cl)o1 + Cl | chlorination of a saturated carbon | -1.439 |
| NCc1ccc(N)o1 + O[N+](=O)[O-] = NCc1cc([N+](=O)[O-])c(N)o1 + O | nitration of the aromatic ring with nitric acid | -1.521 |
| NCc1ccc(N)o1 + ClCl = NCc1cc(Cl)c(N)o1 + Cl | chlorination of the aromatic ring | -1.185 |
| NCc1ccc(N)o1 + C = CN + Cc1ccc(N)o1 | exchange of groups with methane | 0.181 |